Vibrations, computed (gas phase, harmonic):

**C#C[C@@H](CN)C[N+](=O)[O-], C5H8N2O2**

Frequencies (harmonic, cm-1): 27, 66, 115, 129, 194, 244, 268, 321, 395, 434, 521, 607, 635, 656, 665, 724, 827, 852, 929, 956, 980, 1037, 1114, 1144, 1197, 1242, 1296, 1326, 1364, 1393, 1410, 1425, 1470, 1522, 1612, 1658, 2174, 3016, 3088, 3098, 3103, 3184, 3460, 3513, 3605
Zero-point energy: 353 kJ/mol
Entropy at 298.15 K (vibrations below 60 cm^-1 counted as 60): 405.1 J/(mol K)
Rotational constants (GHz): 2.689, 1.039, 0.918

**C#C[C@@H](CN)Cc1ccc(Cl)cc1, C11H12ClN**

Frequencies (harmonic, cm-1): 37, 49, 54, 111, 134, 178, 188, 255, 277, 301, 334, 374, 384, 417, 440, 504, 535, 625, 643, 647, 654, 679, 729, 798, 827, 845, 859, 865, 935, 958, 965, 986, 1026, 1037, 1078, 1118, 1123, 1138, 1187, 1196, 1198, 1236, 1299, 1305, 1318, 1343, 1362, 1380, 1428, 1440, 1490, 1518, 1531, 1621, 1647, 1656, 2167, 3004, 3038, 3061, 3086, 3121, 3171, 3184, 3209, 3210, 3462, 3499, 3588
Zero-point energy: 533 kJ/mol
Entropy at 298.15 K (vibrations below 60 cm^-1 counted as 60): 472.7 J/(mol K)
Rotational constants (GHz): 1.998, 0.296, 0.274

**C#C[C@@H](CN)Cc1ccc([N+](=O)[O-])cc1, C11H12N2O2**

Frequencies (harmonic, cm-1): 32, 44, 50, 61, 110, 130, 171, 182, 239, 268, 295, 315, 364, 374, 419, 428, 496, 528, 530, 625, 641, 650, 657, 662, 708, 759, 804, 823, 855, 864, 873, 884, 936, 960, 986, 1001, 1026, 1037, 1079, 1122, 1133, 1138, 1186, 1197, 1200, 1236, 1299, 1311, 1337, 1349, 1362, 1379, 1386, 1428, 1449, 1491, 1519, 1535, 1583, 1649, 1654, 1657, 2168, 3007, 3039, 3064, 3085, 3125, 3180, 3192, 3233, 3234, 3460, 3500, 3589
Zero-point energy: 564 kJ/mol
Entropy at 298.15 K (vibrations below 60 cm^-1 counted as 60): 500.5 J/(mol K)
Rotational constants (GHz): 1.728, 0.261, 0.240